Computed geometry and vibrations (gas phase, Å, at the energy minimum):

C#C[C@@H]1CC[C@H](c2ccccc2)[C@H](C(=O)O)C1, C15H16O2:

33
C#C[C@@H]1CC[C@H](c2ccccc2)[C@H](C(=O)O)C1 C15H16O2
H -2.6212 0.4199 -1.3940
H 4.4083 -0.6764 0.6737
H -2.2756 -2.6055 0.8358
H 1.1655 0.6930 -2.7787
O -0.9449 2.7398 1.1175
C -2.3475 0.6472 -0.3612
C 1.8762 0.4007 -2.0143
C -0.8298 0.8865 -0.3334
C 3.7006 -0.3735 -0.0853
H -3.8466 -0.7326 0.2819
C -2.7164 -0.2231 1.9393
C -0.0786 -0.4092 -0.6805
C -2.6416 0.0259 3.1165
H -0.6259 3.0765 1.9638
C 2.3409 -0.5833 0.1208
H -0.6092 1.6366 -1.0976
H -2.8760 1.5532 -0.0707
H 0.0626 -2.4477 -0.0063
C -2.7967 -0.5357 0.5097
H 5.2090 0.3881 -1.4116
H -0.2136 -1.2893 1.2894
C 1.4101 -0.1992 -0.8426
H -0.4525 -0.6846 -1.6744
C 4.1518 0.2272 -1.2546
C -0.3810 1.5203 0.9658
H -2.5626 0.2451 4.1521
C 3.2328 0.6170 -2.2224
C -1.9820 -1.7931 0.1717
H 3.5705 1.0793 -3.1394
H -2.2370 -2.0949 -0.8483
C -0.4813 -1.5412 0.2631
H 2.0053 -1.0322 1.0436
O 0.3865 1.0654 1.7709

Frequencies (harmonic, cm-1): 36, 56, 63, 81, 112, 134, 160, 193, 218, 264, 284, 299, 355, 406, 410, 422, 433, 498, 543, 560, 583, 614, 628, 644, 652, 670, 682, 709, 729, 771, 789, 812, 852, 856, 890, 925, 940, 959, 967, 985, 1004, 1017, 1021, 1053, 1069, 1089, 1108, 1113, 1119, 1158, 1172, 1189, 1204, 1211, 1242, 1251, 1274, 1310, 1319, 1328, 1341, 1348, 1356, 1370, 1378, 1391, 1405, 1431, 1485, 1486, 1497, 1504, 1534, 1632, 1654, 1816, 2170, 2991, 3025, 3037, 3044, 3051, 3052, 3091, 3107, 3112, 3156, 3180, 3191, 3203, 3214, 3463, 3775
Zero-point energy: 7.496 eV
Entropy at 298.15 K (vibrations below 60 cm^-1 counted as 60): 510.7 J/(mol K)
Rotational constants (GHz): 0.932, 0.323, 0.304

C=C[C@@H]1C[C@@H](C)CC[C@@H]1C(C)=O, C11H18O:

30
C=C[C@@H]1C[C@@H](C)CC[C@@H]1C(C)=O C11H18O
H 0.4361 -2.0464 0.5423
C 0.4441 0.7103 0.8624
H -1.2058 1.4348 2.0247
H 1.8166 -0.3463 -0.4288
H 0.8884 0.1709 1.7093
H -1.9344 -0.8125 -0.9037
C 0.7442 -0.1368 -0.3968
H 3.1069 1.2320 1.2038
H -1.3469 -1.0461 2.0663
H 2.8808 1.8643 -0.4252
H -3.2235 -2.6113 0.2303
C -1.4921 -1.3379 -0.0505
H -1.4947 1.4542 0.3090
H -0.6125 0.9872 -1.7497
H 2.2647 0.4127 -2.6162
C 2.6489 2.0347 0.6273
C 1.2490 0.7859 -2.6653
C 1.1491 2.0533 0.7942
O 0.5389 3.0982 0.8592
C 0.3948 0.5964 -1.6599
H 0.9571 1.3114 -3.5629
C 0.0078 -1.4802 -0.2925
H 0.1901 -2.0594 -1.2002
C -1.7330 -0.4976 1.1994
H 3.0570 2.9961 0.9237
H -1.9968 -3.2951 -0.8395
C -2.1502 -2.7044 0.0639
H -1.7283 -3.2599 0.9038
C -1.0508 0.8617 1.1110
H -2.8053 -0.3703 1.3608

Frequencies (harmonic, cm-1): 60, 74, 90, 128, 137, 166, 195, 237, 257, 287, 308, 318, 359, 396, 433, 444, 508, 540, 617, 658, 721, 776, 816, 849, 883, 903, 940, 947, 962, 980, 993, 1016, 1022, 1041, 1064, 1074, 1107, 1117, 1158, 1170, 1204, 1230, 1250, 1275, 1296, 1307, 1324, 1337, 1340, 1349, 1354, 1387, 1391, 1407, 1410, 1414, 1467, 1477, 1482, 1487, 1494, 1502, 1505, 1506, 1687, 1766, 2992, 3000, 3003, 3017, 3026, 3038, 3044, 3051, 3066, 3070, 3097, 3099, 3108, 3116, 3136, 3158, 3160, 3232
Zero-point energy: 7.304 eV
Entropy at 298.15 K (vibrations below 60 cm^-1 counted as 60): 464.3 J/(mol K)
Rotational constants (GHz): 1.421, 0.669, 0.535

C=C[C@@H]1C[C@H](C)CC[C@@H]1C(C)=O, C11H18O:

30
C=C[C@@H]1C[C@H](C)CC[C@@H]1C(C)=O C11H18O
C 1.3656 1.1252 -0.8512
H -2.2104 -3.1632 -0.3687
C -2.3372 2.2353 0.8387
H 3.4344 0.1742 0.7305
C -1.0138 0.3900 -0.3504
H 1.4556 1.6479 0.1055
H 1.9897 1.6608 -1.5698
H 1.8003 -0.8017 -1.6556
H 3.9688 0.1971 -0.9511
H -0.5859 -1.5658 -1.0401
H -0.1525 0.6582 -2.2967
C -0.4879 -1.0333 -0.0869
H -1.9957 0.3012 -0.8235
H -2.2426 2.9530 1.6475
C 1.8750 -0.3022 -0.6815
C -1.2070 1.2379 0.8944
C 3.3290 -0.3211 -0.2362
C -2.1287 -2.7788 0.6405
H 3.6955 -1.3423 -0.1305
H -2.7151 -3.2663 1.4059
H -1.2606 -1.3905 1.9456
H -0.4335 2.1699 -1.4533
O -0.4995 1.1435 1.8756
H -3.2784 1.6927 0.9442
H 1.3174 -2.0958 0.3787
H -2.3660 2.7453 -0.1238
C -1.3300 -1.7506 0.9246
H 1.1054 -0.6091 1.2984
C -0.0841 1.1436 -1.3195
C 0.9922 -1.0550 0.3088

Frequencies (harmonic, cm-1): 44, 71, 83, 119, 140, 169, 205, 237, 249, 282, 306, 330, 359, 390, 436, 446, 502, 536, 614, 656, 708, 795, 802, 850, 910, 912, 936, 942, 971, 976, 998, 1008, 1028, 1035, 1069, 1100, 1116, 1128, 1159, 1179, 1189, 1220, 1254, 1270, 1284, 1310, 1319, 1336, 1343, 1359, 1378, 1388, 1395, 1405, 1413, 1424, 1464, 1472, 1485, 1485, 1493, 1500, 1504, 1507, 1689, 1765, 2989, 3002, 3022, 3025, 3027, 3034, 3037, 3041, 3066, 3075, 3090, 3102, 3106, 3111, 3137, 3156, 3162, 3231
Zero-point energy: 7.306 eV
Entropy at 298.15 K (vibrations below 60 cm^-1 counted as 60): 465.5 J/(mol K)
Rotational constants (GHz): 1.094, 0.803, 0.579

C=C[C@@H]1C[C@H](C)CC[C@H]1C(C)=O, C11H18O:

30
C=C[C@@H]1C[C@H](C)CC[C@H]1C(C)=O C11H18O
H 0.4170 -1.5651 -1.9785
H -1.1453 -2.2157 -0.1754
H 0.0385 -1.7403 1.0317
H 1.7109 -3.3988 0.0919
C 0.2802 0.9146 0.2256
H 2.3620 -0.9515 0.2702
H -0.6072 4.2002 1.0548
H -3.4480 0.8397 -0.2798
C -0.3259 -1.5203 0.0208
C -3.1710 0.5586 0.7278
H 0.6545 0.7763 1.2460
H 2.1175 -3.3488 -1.6233
H -3.9173 0.6713 1.5013
C -0.2214 3.2138 1.2929
C 0.8084 -1.7499 -0.9716
H 2.7276 -0.8879 -1.4464
C 1.9285 -0.7483 -0.7154
C -0.8633 -0.0889 -0.0128
H -0.8229 2.7552 2.0792
H 2.2346 1.3858 -0.5647
H 1.0455 0.9150 -1.7673
H 0.5188 -3.8945 -1.1104
C 1.4211 0.6858 -0.7679
H -1.7006 -0.1755 2.0229
C 1.3167 -3.1815 -0.9027
C -0.2522 2.3310 0.0768
H 0.7998 3.2888 1.6694
O -0.6844 2.7168 -0.9882
C -1.9526 0.0929 0.9998
H -1.2695 0.1214 -1.0066

Frequencies (harmonic, cm-1): 39, 69, 72, 116, 153, 167, 204, 234, 238, 262, 288, 332, 338, 394, 438, 450, 508, 542, 588, 614, 691, 788, 851, 854, 906, 930, 943, 949, 964, 989, 1002, 1008, 1021, 1053, 1070, 1091, 1113, 1128, 1153, 1177, 1201, 1207, 1258, 1280, 1292, 1306, 1323, 1342, 1346, 1354, 1367, 1382, 1390, 1399, 1408, 1414, 1465, 1470, 1483, 1484, 1494, 1501, 1504, 1506, 1691, 1770, 2995, 3002, 3013, 3013, 3026, 3033, 3037, 3039, 3062, 3066, 3084, 3100, 3107, 3108, 3122, 3145, 3161, 3235
Zero-point energy: 7.297 eV
Entropy at 298.15 K (vibrations below 60 cm^-1 counted as 60): 468.6 J/(mol K)
Rotational constants (GHz): 1.400, 0.659, 0.508

C=C[C@@H]1C[C@@H](N(C)C)CC[C@H]1C(C)=O, C12H21NO:

35
C=C[C@@H]1C[C@@H](N(C)C)CC[C@H]1C(C)=O C12H21NO
H 1.3090 -0.7518 2.3917
H -0.7417 0.9530 -0.2811
O -1.2103 0.3271 3.6143
H -0.1069 0.8164 -2.7375
H -0.9698 -1.2941 1.7642
H 1.2452 -1.8417 -1.7588
C 0.9657 -0.4496 1.4014
C -3.4727 -0.3224 0.9398
C -2.6231 0.0123 -0.0320
H -3.1414 -0.6424 1.9182
H 1.0262 -2.4386 0.5851
H -4.5397 -0.2777 0.7752
C -0.9398 0.6831 2.4862
H 1.4594 1.5253 -3.0960
H 3.2723 1.1657 -1.9112
H 3.3125 -0.5938 -2.1322
C -0.5676 -0.3357 1.4238
C -0.9102 2.1434 2.1115
H 1.4022 0.5275 1.1820
C -1.1230 -0.0246 0.0325
H -0.0061 2.3890 1.5551
H -1.0343 -0.8605 -1.9615
N 1.4649 0.2340 -1.4640
H -0.9349 -2.0451 -0.6834
C -0.5972 -1.0492 -0.9813
C 0.9604 0.6136 -2.7743
H -0.9765 2.7470 3.0110
H 1.1407 -0.1636 -3.5341
H 3.3343 0.1153 -0.5050
H -3.0308 0.3231 -0.9898
C 0.9300 -1.0649 -1.0392
H 2.5149 -1.5506 0.3751
C 2.9189 0.2207 -1.5036
H -1.7615 2.3605 1.4653
C 1.4310 -1.4507 0.3522

Frequencies (harmonic, cm-1): 54, 57, 69, 88, 128, 152, 162, 178, 222, 230, 250, 253, 320, 323, 357, 382, 408, 454, 478, 488, 523, 552, 563, 599, 650, 695, 788, 827, 834, 884, 925, 948, 955, 960, 994, 1020, 1027, 1029, 1042, 1065, 1067, 1083, 1104, 1108, 1124, 1152, 1172, 1183, 1228, 1240, 1263, 1268, 1294, 1296, 1318, 1325, 1338, 1365, 1369, 1377, 1383, 1391, 1399, 1412, 1441, 1465, 1474, 1475, 1484, 1486, 1492, 1500, 1501, 1514, 1515, 1533, 1689, 1760, 2904, 2935, 2942, 3021, 3035, 3040, 3043, 3045, 3048, 3085, 3088, 3091, 3094, 3101, 3117, 3128, 3132, 3137, 3153, 3162, 3239
Zero-point energy: 8.559 eV
Entropy at 298.15 K (vibrations below 60 cm^-1 counted as 60): 507.9 J/(mol K)
Rotational constants (GHz): 1.067, 0.478, 0.416

C=C[C@@H]1C[C@H](N(C)C)CC[C@H]1C(C)=O, C12H21NO:

35
C=C[C@@H]1C[C@H](N(C)C)CC[C@H]1C(C)=O C12H21NO
H 0.7198 -0.4198 -2.7014
H 1.4030 -3.0041 1.8271
H -0.3206 4.0962 -2.8424
C -0.0319 2.6740 -1.2679
H -1.7927 0.3132 2.3309
H -0.7591 -3.3910 0.6289
H 1.5470 0.9059 -0.0538
H -0.4239 2.3848 -3.3358
H -0.3250 2.0404 1.2981
C 0.7891 0.3952 -0.6554
H -1.7560 3.1093 -2.4498
H 0.5265 -3.4006 3.3106
C 0.7882 -2.5846 2.6376
H -2.1664 -0.3327 0.7381
N -0.4274 -1.9450 2.1711
H 2.8620 0.4375 -3.4654
H 0.5899 -0.1762 2.0006
C -1.2633 -2.9091 1.4792
H -1.1852 0.8664 -1.3729
C -1.3915 0.1647 1.3282
C -1.0491 1.5016 0.6831
H -1.5509 -3.6913 2.1807
H -0.3124 -1.4496 -0.6134
H -2.1731 -2.4355 1.1168
H 1.3117 -1.5675 0.0505
C 0.4238 -0.9331 0.0117
C 1.3428 0.1649 -2.0289
H -1.9402 2.1296 0.6171
C -0.1563 -0.7220 1.4130
H 3.1492 1.2238 -1.8162
H 1.3913 -1.8664 3.1911
C 2.5135 0.6314 -2.4612
C -0.4403 1.3195 -0.7092
C -0.6701 3.1087 -2.5573
O 0.7777 3.3616 -0.6837

Frequencies (harmonic, cm-1): 37, 53, 66, 69, 112, 146, 162, 180, 192, 237, 252, 257, 263, 302, 315, 355, 379, 406, 431, 471, 498, 514, 568, 589, 612, 698, 792, 854, 861, 904, 910, 943, 950, 972, 989, 999, 1020, 1042, 1063, 1070, 1075, 1107, 1114, 1122, 1143, 1154, 1173, 1186, 1193, 1228, 1258, 1281, 1288, 1307, 1319, 1324, 1344, 1347, 1364, 1371, 1382, 1387, 1399, 1419, 1445, 1464, 1470, 1472, 1483, 1487, 1490, 1497, 1502, 1507, 1513, 1525, 1691, 1770, 2948, 2953, 3008, 3012, 3017, 3029, 3034, 3036, 3039, 3068, 3075, 3077, 3080, 3092, 3105, 3116, 3121, 3128, 3145, 3161, 3236
Zero-point energy: 8.531 eV
Entropy at 298.15 K (vibrations below 60 cm^-1 counted as 60): 519.0 J/(mol K)
Rotational constants (GHz): 1.203, 0.399, 0.344